Calculated isomers of C6H10BrF (gas phase, 298.15 K, from a machine-learned potential, ±0.008 eV)

isomer,relative enthalpy (eV)
F[C@@H]1CC[C@@H](Br)CC1,0.000
F[C@@H]1CC[C@H](Br)CC1,0.027